Electron affinities of radicals, computed (gas phase, 298.15 K, machine-learned potential, ±1.9 kJ/mol)

| radical | anion | electron affinity (kJ/mol) |
| --- | --- | --- |
| O=CCOC(=O)[CH]Cl | O=CCOC(=O)[CH-]Cl | 226 |
| O=C[CH]OC(=O)CCl | O=C[CH-]OC(=O)CCl | 237 |